Computed geometry (isolated molecules, Å, at the energy minimum)

37
C12H18F3N3O
C 1.052 -0.737 -1.912
H -2.907 0.019 0.344
H 1.288 -0.446 -2.936
C -1.435 -0.396 -2.009
C -1.022 4.625 0.499
H 0.737 -1.781 -1.975
H 0.788 0.794 0.363
H -1.359 5.636 0.653
C 0.915 -1.951 0.655
H -3.170 1.641 1.003
H 0.036 1.136 -1.831
C 2.322 -0.629 -1.070
H -2.420 0.394 2.007
N -1.794 3.533 0.772
O 0.213 2.974 -0.008
N 0.173 4.399 0.039
H 3.133 -1.100 -1.624
H 2.446 -0.524 1.109
C -0.125 0.129 -1.437
H -0.223 -0.681 1.966
H 0.652 -2.625 -0.160
C -2.498 0.789 0.994
C 1.061 -2.865 1.850
H -1.683 -1.377 -1.599
C -0.980 2.559 0.440
N -1.207 1.239 0.499
F -0.103 -3.454 2.162
H 2.594 0.424 -0.976
C -0.148 0.307 0.090
H -1.187 -1.485 0.743
F 1.475 -2.213 2.945
H -1.350 -0.508 -3.090
F 1.943 -3.845 1.621
C 2.249 -1.273 0.340
H 3.039 -2.017 0.431
H -2.264 0.282 -1.812
C -0.241 -0.973 0.914
SMILES: C[C@@H]1CCC[C@@H](C(F)(F)F)C[C@@H]1N(C)c1ncno1

37
C12H18F3N3O
F 2.662 3.171 1.989
H 0.742 -0.968 -2.467
H -0.838 0.205 0.840
N -2.479 -1.434 1.383
H -1.892 -0.161 -1.147
H -0.784 -0.739 -3.307
H -4.245 -2.195 2.348
H -0.886 3.442 -1.179
H 1.508 2.882 -0.815
H -0.631 -2.029 -2.121
C -0.204 -0.296 0.109
C 0.734 -2.688 0.141
H 0.583 1.620 1.793
F 3.533 1.924 0.462
H 1.212 -3.076 1.041
C 1.224 1.634 0.907
H 1.755 -0.434 0.978
C 2.607 1.955 1.432
H -1.365 2.301 0.050
C 0.758 2.747 -0.031
H 1.485 -2.209 -0.478
C -3.267 -2.397 1.945
F 2.997 1.081 2.371
H 0.312 -3.525 -0.412
N -2.787 -3.605 1.977
C -0.565 1.406 -1.761
N -0.296 -1.715 0.470
C 1.223 0.229 0.297
H 0.405 1.445 -2.268
O -1.512 -3.440 1.362
C -0.815 -0.026 -1.276
H 1.777 0.234 -0.645
H 0.721 3.677 0.534
C -0.343 -1.004 -2.346
C -0.596 2.507 -0.700
C -1.421 -2.140 1.055
H -1.308 1.620 -2.530
SMILES: C[C@@H]1CCC[C@H](C(F)(F)F)C[C@@H]1N(C)c1ncno1

26
C8H14F3N
H 0.781 1.116 -1.109
C 1.629 -2.205 1.324
H -0.242 -2.631 -0.471
N 0.035 1.248 0.797
F 0.716 3.588 -0.617
H -1.991 -0.820 0.249
C -1.415 -0.845 -0.679
C -1.299 0.568 -1.251
F -0.569 3.051 -2.255
H 1.202 0.329 2.236
H -0.848 1.186 1.286
H 0.655 -1.301 -1.161
C 0.945 0.181 1.186
H 1.869 0.331 0.620
C -0.350 2.861 -0.944
C -0.162 1.387 -0.630
F -1.403 3.374 -0.291
H 2.436 -2.086 0.599
H -2.007 -1.437 -1.379
H -1.136 0.521 -2.329
C 0.477 -1.263 0.996
H 2.038 -2.003 2.314
H -0.334 -1.446 1.712
C -0.088 -1.552 -0.396
H 1.305 -3.245 1.297
H -2.246 1.092 -1.104
SMILES: C[C@@H]1CCC[C@@H](C(F)(F)F)NC1

27
C9H16F2
H 0.567 -0.664 1.806
H 1.374 2.132 0.985
C -1.012 -0.578 -1.056
H 3.506 -1.170 0.259
H -0.772 -0.049 -1.982
H 2.362 -2.432 0.712
F -3.364 1.802 0.485
H 2.146 0.067 1.740
C -1.488 0.458 -0.037
C -0.502 1.621 0.107
H 0.173 1.626 2.147
F -2.768 1.670 -1.613
H -1.836 -1.257 -1.295
H 0.452 -2.064 -1.472
C 1.197 -0.002 1.205
H -1.043 2.533 0.358
H -3.574 0.159 -0.608
H -1.643 -0.025 0.934
C -2.850 0.958 -0.453
C 2.585 -1.672 -0.039
C 1.431 -0.681 -0.150
H -0.045 1.797 -0.868
C 0.583 1.400 1.160
C 0.181 -1.425 -0.627
H 2.766 -2.180 -0.986
H -0.127 -2.100 0.178
H 1.701 0.078 -0.892
SMILES: C[C@@H]1CCC[C@@H](C(F)F)CC1

35
C11H21NO2
O 1.699 1.641 2.793
H -1.847 0.652 0.059
H -3.665 -0.187 -2.216
H -1.947 -0.747 2.076
H 1.312 2.856 1.177
N 2.514 -0.446 2.590
C -0.288 -0.835 -1.777
C 0.646 0.229 1.158
H -3.204 -0.433 0.095
O 1.367 2.884 0.214
C 0.002 -1.163 1.314
C 2.153 1.772 -0.168
H 1.045 0.774 -2.267
H 0.253 -1.672 -1.335
H -2.080 -1.960 -1.473
H 2.075 -0.350 -0.345
C 1.351 0.464 -0.202
H 2.533 1.981 -1.168
H -2.319 0.928 -2.432
H -0.218 -0.987 -2.856
H -2.439 -0.511 -3.444
C 0.420 0.483 -1.421
H -1.861 -2.210 1.123
H 0.211 -1.546 2.315
H 2.422 -1.373 2.222
H -0.299 1.295 -1.301
C -1.523 -1.171 1.162
H 3.181 -0.269 3.318
H -0.120 0.997 1.270
C -2.117 -0.404 -0.013
C -2.600 -0.127 -2.437
C -1.779 -0.909 -1.413
H 3.016 1.670 0.496
H 0.463 -1.867 0.622
C 1.641 0.539 2.264
SMILES: C[C@@H]1CCC[C@@H](C(N)=O)[C@H](CO)CC1

35
C11H21NO2
C -0.956 -0.043 1.803
C -2.094 -1.918 0.573
C 1.755 0.519 -0.585
H 1.522 2.606 -2.262
N -2.810 -2.079 -0.575
H 0.534 3.672 -1.259
C 0.739 1.661 -0.465
O -2.313 -2.568 1.579
H 1.267 -2.535 -1.526
H 2.434 -1.350 0.174
C 1.572 -0.694 0.323
C 0.322 -1.563 0.157
H 0.198 -0.669 -2.385
H -1.001 1.946 2.567
H 2.173 3.254 -0.756
O -0.350 -1.442 -2.236
C -0.849 1.468 1.597
H -0.199 1.363 -0.939
C 1.270 2.868 -1.233
C 0.261 -2.236 -1.218
C -1.006 -0.856 0.500
H -3.428 -2.870 -0.618
H 1.636 -0.364 1.360
H -0.348 -3.136 -1.167
H -0.147 -0.400 2.444
H 0.352 3.128 1.052
H -1.871 -0.241 2.361
H 0.430 -2.375 0.884
H -1.688 1.787 0.969
H -2.437 -1.712 -1.435
H -1.266 -0.190 -0.321
H 1.294 1.780 1.627
H 2.738 0.942 -0.355
C 0.438 2.040 0.997
H 1.828 0.206 -1.634
SMILES: C[C@@H]1CCC[C@H](C(N)=O)[C@@H](CO)CC1